# Conformers of CN[C@]1(/C=N/O)C[C@H]2CC[C@@H](Cl)C[C@H]2N1 (computed, isolated molecules, atoms numbered as in the SMILES, hydrogens last, ±0.4 kJ/mol)

conformer,shape,relative energy (kJ/mol)
1,C1-N2-C3-C4 -71°; N2-C3-C4-N5 130°; C4-N5-O6-H21 -179°; C7 on C8 axial; Cl12 on C11 equatorial; N15 on C14 equatorial,0.00
2,C1-N2-C3-C4 41°; N2-C3-C4-N5 123°; C4-N5-O6-H21 -179°; C7 on C8 axial; Cl12 on C11 equatorial; N15 on C14 equatorial; hydrogen bond N15-H···N5 2.17 Å,10.08
3,C1-N2-C3-C4 -70°; N2-C3-C4-N5 -15°; C4-N5-O6-H21 -179°,15.87
4,C1-N2-C3-C4 66°; N2-C3-C4-N5 -119°; C4-N5-O6-H21 179°; C7 on C8 equatorial; Cl12 on C11 axial; N15 on C14 axial,18.17